# Proton affinities (calculated, isolated molecules, 298.15 K, ±0.03 eV)

## COc1ccc(C(=O)C2CC2)cc1

ion formed	atom	proton affinity (eV)
COc1ccc(C(=[OH+])C2CC2)cc1	O	9.389
C[OH+]c1ccc(C(=O)C2CC2)cc1	O	7.999

## CC(=O)CC(O)(O)Cc1ccc(C)cc1

ion formed	atom	proton affinity (eV)
CC(=[OH+])CC(O)(O)Cc1ccc(C)cc1	O	9.030

## CCCOC(=Cc1ncns1)c1nc(S)sc1O

ion formed	atom	proton affinity (eV)
CCCOC(=Cc1[nH+]cns1)c1nc(S)sc1O	N	9.867
CCCOC(=Cc1ncns1)c1[nH+]c(S)sc1O	N	9.864
CCCOC(=Cc1nc[nH+]s1)c1nc(S)sc1O	N	9.578
CCCOC(=Cc1ncns1)c1nc([SH2+])sc1O	S	7.985